# Electron affinities of radicals (calculated, isolated molecules, 298.15 K, from a machine-learned potential, ±2 kJ/mol)

radical: anion; electron affinity (kJ/mol)
- [C]#CC(=O)C=O: [C-]#CC(=O)C=O; 390.7
- [C]#CCC(=O)C(=O)C#CC: [C-]#CCC(=O)C(=O)C#CC; 330.0
- C#C[CH]C(=O)C(=O)C#CC: C#C[CH-]C(=O)C(=O)C#CC; 247.6
- C=C(C)C(=O)C(=O)[C](C)C: C=C(C)C(=O)C(=O)[C-](C)C; 190.2